Calculated vibrations of N#Cc1ccc(-c2cccc(C3CC3)c2)cc1, C16H13N (isolated molecules, harmonic)

Vibrational wavenumbers, cm⁻¹: 38, 53, 59, 82, 135, 156, 162, 205, 240, 284, 330, 349, 404, 411, 475, 490, 519, 548, 554, 567, 620, 658, 687, 714, 744, 764, 796, 806, 831, 832, 856, 860, 894, 923, 940, 941, 980, 992, 994, 1014, 1038, 1053, 1062, 1067, 1076, 1122, 1130, 1133, 1190, 1200, 1203, 1207, 1224, 1241, 1292, 1314, 1325, 1337, 1351, 1394, 1434, 1475, 1477, 1520, 1523, 1552, 1601, 1633, 1654, 1659, 2279, 3145, 3148, 3168, 3172, 3175, 3186, 3192, 3193, 3202, 3210, 3211, 3232, 3245
Zero-point energy: 635 kJ/mol
Entropy at 298.15 K (vibrations below 60 cm^-1 counted as 60): 496.3 J/(mol K)
Rotational constants (GHz): 1.492, 0.191, 0.175